# Computed conformers (isolated molecules, atoms numbered as in the SMILES, hydrogens last, ±0.4 kJ/mol)

## C[Si](C)(C)N(N)[C@H]1OCC[C@H]2CSCC[C@@H]21

| conformer | shape | energy above the lowest (kJ/mol) |
| --- | --- | --- |
| 1 | C1-Si2-N5-N6 176°; Si2-N5-N6-H26 138°; Si2-N5-C7-O8 77° | 0.00 |
| 2 | C1-Si2-N5-N6 176°; Si2-N5-N6-H26 -101°; Si2-N5-C7-O8 85° | 3.34 |
| 3 | C1-Si2-N5-N6 61°; Si2-N5-N6-H26 -131°; Si2-N5-C7-O8 -86° | 5.45 |
| 4 | C1-Si2-N5-N6 -56°; Si2-N5-N6-H26 -141°; Si2-N5-C7-O8 -62° | 7.73 |
| 5 | C1-Si2-N5-N6 61°; Si2-N5-N6-H26 48°; Si2-N5-C7-O8 -55° | 14.30 |

## C[Si](C)(C)N(N)[C@H]1OCC[C@@H]2CSCC[C@H]21

| conformer | shape | energy above the lowest (kJ/mol) |
| --- | --- | --- |
| 1 | C1-Si2-N5-N6 -64°; Si2-N5-N6-H26 -104°; Si2-N5-C7-O8 90° | 0.00 |
| 2 | C1-Si2-N5-N6 -75°; Si2-N5-N6-H26 -76°; Si2-N5-C7-O8 -4° | 7.77 |
| 3 | C1-Si2-N5-N6 63°; Si2-N5-N6-H26 -53°; Si2-N5-C7-O8 85° | 10.58 |
| 4 | C1-Si2-N5-N6 177°; Si2-N5-N6-H26 -104°; Si2-N5-C7-O8 83° | 13.36 |